Conformers, computed (isolated molecules, atoms numbered as in the SMILES, hydrogens last, ±0.004 eV)

C[Si](C)(C)CCc1ccc(N)cc1:

{"conformer": "1", "shape": "C1-Si2-C5-C6 75°; Si2-C5-C6-C7 -60°; C5-C6-C7-C8 -63°; C9-C10-N11-H29 156°", "delta_e_ev": 0.000}
{"conformer": "2", "shape": "C1-Si2-C5-C6 -166°; Si2-C5-C6-C7 -59°; C5-C6-C7-C8 116°; C9-C10-N11-H29 28°", "delta_e_ev": 0.002}
{"conformer": "3", "shape": "C1-Si2-C5-C6 -180°; Si2-C5-C6-C7 -180°; C5-C6-C7-C8 -89°; C9-C10-N11-H29 -27°", "delta_e_ev": 0.027}
{"conformer": "4", "shape": "C1-Si2-C5-C6 60°; Si2-C5-C6-C7 179°; C5-C6-C7-C8 -91°; C9-C10-N11-H29 26°", "delta_e_ev": 0.028}

C=CO[C@@H](/C=C/C1CCC1)C(=O)OC:

{"conformer": "1", "shape": "C1-C2-O3-C4 0°; C2-O3-C4-C5 173°; O3-C4-C5-C6 -128°; C5-C6-C7-C8 10°; O3-C4-C11-O12 143°", "delta_e_ev": 0.000}
{"conformer": "2", "shape": "C1-C2-O3-C4 -1°; C2-O3-C4-C5 169°; O3-C4-C5-C6 6°; C5-C6-C7-C8 -128°; O3-C4-C11-O12 -24°", "delta_e_ev": 0.013}
{"conformer": "3", "shape": "C1-C2-O3-C4 -178°; C2-O3-C4-C5 169°; O3-C4-C5-C6 2°; C5-C6-C7-C8 127°; O3-C4-C11-O12 -7°", "delta_e_ev": 0.088}
{"conformer": "4", "shape": "C1-C2-O3-C4 173°; C2-O3-C4-C5 176°; O3-C4-C5-C6 -129°; C5-C6-C7-C8 127°; O3-C4-C11-O12 135°", "delta_e_ev": 0.097}
{"conformer": "5", "shape": "C1-C2-O3-C4 -177°; C2-O3-C4-C5 175°; O3-C4-C5-C6 -131°; C5-C6-C7-C8 126°; O3-C4-C11-O12 -25°", "delta_e_ev": 0.103}

COCCO[SiH2]c1ccncc1:

{"conformer": "1", "shape": "C1-O2-C3-C4 -170°; O2-C3-C4-O5 68°; C3-C4-O5-Si6 -63°; C4-O5-Si6-C7 86°; O5-Si6-C7-C8 34°", "delta_e_ev": 0.000}
{"conformer": "2", "shape": "C1-O2-C3-C4 170°; O2-C3-C4-O5 -67°; C3-C4-O5-Si6 67°; C4-O5-Si6-C7 43°; O5-Si6-C7-C8 67°", "delta_e_ev": 0.049}
{"conformer": "3", "shape": "C1-O2-C3-C4 -167°; O2-C3-C4-O5 68°; C3-C4-O5-Si6 -74°; C4-O5-Si6-C7 -42°; O5-Si6-C7-C8 -82°", "delta_e_ev": 0.050}
{"conformer": "4", "shape": "C1-O2-C3-C4 -176°; O2-C3-C4-O5 71°; C3-C4-O5-Si6 -148°; C4-O5-Si6-C7 63°; O5-Si6-C7-C8 -158°", "delta_e_ev": 0.089}
{"conformer": "5", "shape": "C1-O2-C3-C4 177°; O2-C3-C4-O5 -64°; C3-C4-O5-Si6 -69°; C4-O5-Si6-C7 82°; O5-Si6-C7-C8 30°", "delta_e_ev": 0.111}